# Computed conformers (gas phase, atoms numbered as in the SMILES, hydrogens last, ±0.4 kJ/mol)

## CS(=O)(=O)/C(Cc1ccccc1)=N/O

{"conformer": "1", "shape": "C1-S2-C5-C6 176°; S2-C5-C6-C7 -108°; C5-C6-C7-C8 -107°; C5-N13-O14-H25 180°", "delta_e_kj_per_mol": 0.0}
{"conformer": "2", "shape": "C1-S2-C5-C6 -98°; S2-C5-C6-C7 79°; C5-C6-C7-C8 -99°; C5-N13-O14-H25 -176°", "delta_e_kj_per_mol": 1.8}
{"conformer": "3", "shape": "C1-S2-C5-C6 130°; S2-C5-C6-C7 -94°; C5-C6-C7-C8 -88°; C5-N13-O14-H25 178°", "delta_e_kj_per_mol": 3.7}

## CS(=O)(=O)/C(Cc1ccncc1)=N\O

{"conformer": "1", "shape": "C1-S2-C5-C6 -112°; S2-C5-C6-C7 79°; C5-C6-C7-C8 71°; C5-N13-O14-H24 177°", "delta_e_kj_per_mol": 0.0}
{"conformer": "2", "shape": "C1-S2-C5-C6 -129°; S2-C5-C6-C7 -74°; C5-C6-C7-C8 -74°; C5-N13-O14-H24 178°", "delta_e_kj_per_mol": 4.6}
{"conformer": "3", "shape": "C1-S2-C5-C6 -127°; S2-C5-C6-C7 -89°; C5-C6-C7-C8 46°; C5-N13-O14-H24 178°", "delta_e_kj_per_mol": 9.7}

## CS(=O)(=O)C/C(=N/O)C1CC1

{"conformer": "1", "shape": "C1-S2-C5-C6 65°; S2-C5-C6-N7 -93°; C6-N7-O8-H17 177°; C5-C6-C9-C10 -12°", "delta_e_kj_per_mol": 0.0}
{"conformer": "2", "shape": "C1-S2-C5-C6 61°; S2-C5-C6-N7 -106°; C6-N7-O8-H17 178°; C5-C6-C9-C10 142°", "delta_e_kj_per_mol": 3.6}
{"conformer": "3", "shape": "C1-S2-C5-C6 -68°; S2-C5-C6-N7 101°; C6-N7-O8-H17 -178°; C5-C6-C9-C10 -115°", "delta_e_kj_per_mol": 6.8}
{"conformer": "4", "shape": "C1-S2-C5-C6 172°; S2-C5-C6-N7 -113°; C6-N7-O8-H17 -178°; C5-C6-C9-C10 -142°", "delta_e_kj_per_mol": 13.5}

## CS(=O)(=O)C/C(=N/O)C1CCC1

{"conformer": "1", "shape": "C1-S2-C5-C6 66°; S2-C5-C6-N7 -93°; C6-N7-O8-H18 177°; C5-C6-C9-C10 -107°", "delta_e_kj_per_mol": 0.0}
{"conformer": "2", "shape": "C1-S2-C5-C6 -68°; S2-C5-C6-N7 101°; C6-N7-O8-H18 -178°; C5-C6-C9-C10 -22°", "delta_e_kj_per_mol": 2.0}
{"conformer": "3", "shape": "C1-S2-C5-C6 64°; S2-C5-C6-N7 -105°; C6-N7-O8-H18 178°; C5-C6-C9-C10 127°", "delta_e_kj_per_mol": 6.5}
{"conformer": "4", "shape": "C1-S2-C5-C6 176°; S2-C5-C6-N7 -98°; C6-N7-O8-H18 180°; C5-C6-C9-C10 9°", "delta_e_kj_per_mol": 11.4}

## CS(=O)(=O)C/C(=N\O)C1CCC1

{"conformer": "1", "shape": "C1-S2-C5-C6 64°; S2-C5-C6-N7 -97°; C6-N7-O8-H18 -176°; C5-C6-C9-C10 172°", "delta_e_kj_per_mol": 0.0}
{"conformer": "2", "shape": "C1-S2-C5-C6 -60°; S2-C5-C6-N7 98°; C6-N7-O8-H18 175°; C5-C6-C9-C10 -161°", "delta_e_kj_per_mol": 5.3}
{"conformer": "3", "shape": "C1-S2-C5-C6 62°; S2-C5-C6-N7 -97°; C6-N7-O8-H18 -175°; C5-C6-C9-C10 9°", "delta_e_kj_per_mol": 8.2}

## CS(=O)(=O)C/C(=N/O)[C@H]1CO1

{"conformer": "1", "shape": "C1-S2-C5-C6 69°; S2-C5-C6-N7 -81°; C6-N7-O8-H17 176°; C5-C6-C9-C10 -48°", "delta_e_kj_per_mol": 0.0}
{"conformer": "2", "shape": "C1-S2-C5-C6 -74°; S2-C5-C6-N7 94°; C6-N7-O8-H17 -179°; C5-C6-C9-C10 -93°", "delta_e_kj_per_mol": 7.6}
{"conformer": "3", "shape": "C1-S2-C5-C6 70°; S2-C5-C6-N7 95°; C6-N7-O8-H17 177°; C5-C6-C9-C10 -69°", "delta_e_kj_per_mol": 8.9}
{"conformer": "4", "shape": "C1-S2-C5-C6 159°; S2-C5-C6-N7 98°; C6-N7-O8-H17 178°; C5-C6-C9-C10 -95°", "delta_e_kj_per_mol": 15.0}